Reaction enthalpies from bond strengths (computed, isolated molecules, 298.15 K, bond dissociation enthalpies in kJ/mol, machine-learned potential, ±1.8 kJ/mol)

COC(C)OC + C (methane) -> COC(C)C + CO (methanol); broken C-O in COC(C)OC 371.1, C-H in C (methane) 438.0; formed C-C in COC(C)C 359.0, O-H in CO (methanol) 438.1; ΔH 809.1 - 797.1 = 12.0 kJ/mol